**Geometry, calculated (isolated molecules, Å, at the energy minimum)**

12
C3H3F3O3
H 0.0003 1.6536 -0.1242
F -0.5829 -0.6395 2.1222
O 0.7253 0.0254 -1.6812
C -0.4671 0.7287 0.2009
H 0.4549 -1.7483 -2.2376
C 0.0307 0.4145 1.5935
O -0.6245 -1.4960 -0.7458
F -0.1847 1.4579 2.3983
F 1.3426 0.1653 1.5934
H -1.5456 0.8570 0.2497
O 1.0109 -1.0318 -2.6088
C -0.1599 -0.3868 -0.7605
SMILES: O=C(CC(F)(F)F)OO

16
C5H8O3
C 0.4141 0.2642 0.8611
C -0.3094 -0.8675 0.1690
H 0.1692 0.2890 1.9220
C 0.0453 1.5729 0.2272
H -0.7434 3.3598 -0.5368
H 1.4904 0.1464 0.7466
H -1.3803 -0.8769 0.3161
H 1.3632 -2.2887 0.4692
H -0.2401 -3.0864 0.1451
C 0.3694 -2.2010 0.0557
H 1.0665 -0.8433 -1.5626
H -0.5337 -1.6419 -1.9002
O 0.5884 2.1070 -0.7087
C 0.1935 -1.3381 -1.1640
O -1.0485 2.0969 0.8137
O -1.4446 3.3076 0.1467
SMILES: O=C(CC1CC1)OO

12
C3H5FO3
C 1.5548 0.5805 0.3609
O -2.8365 -1.0109 0.1220
F 1.4932 0.0863 1.6526
C -0.7840 -0.0521 -0.1670
C 0.6601 -0.2502 -0.5273
H 0.9208 -1.3039 -0.4674
H 1.2271 1.6174 0.3830
H 2.5889 0.5206 0.0283
H 0.7811 0.0756 -1.5618
O -1.3208 0.9983 0.0829
H -2.8382 -0.0423 0.2704
O -1.4465 -1.2194 -0.1766
SMILES: O=C(CCF)OO